Distorted molecules: calculated positions (Å), displacements from the relaxed shape (Å), forces (eV/Å, ±0.009) and work on the way back, half of force times distance (eV); atoms in the order of the SMILES, hydrogens last

**C#C[C@H](O)/C=C\C(=O)c1ccc(C#N)cc1**

Positions:
C1 1.84 -5.37 1.15
C2 1.49 -4.44 0.62
C3 1.00 -3.17 -0.23
O4 1.02 -3.43 -1.57
C5 1.81 -1.96 0.14
C6 1.31 -0.57 0.07
C7 0.17 -0.31 -0.64
O8 -0.37 -1.03 -1.40
C9 -0.52 1.11 -0.22
C10 -0.12 1.71 0.99
C11 -0.54 3.06 1.11
C12 -1.79 3.34 0.27
C13 -2.27 4.67 0.72
N14 -2.78 5.84 0.92
C15 -2.21 2.75 -0.77
C16 -1.51 1.63 -0.97
H17 2.19 -6.14 1.65
H18 0.02 -2.98 -0.08
H19 0.53 -2.67 -1.95
H20 2.74 -2.20 0.50
H21 2.09 0.13 0.26
H22 0.86 1.47 1.51
H23 -0.27 3.52 1.92
H24 -2.98 3.23 -1.41
H25 -1.79 0.98 -1.91

Displacements:
C1 -0.04 -0.11 0.07
C2 0.02 -0.13 0.16
C3 0.02 -0.05 0.01
O4 -0.04 -0.07 0.07
C5 0.01 -0.05 0.00
C6 -0.10 0.07 0.09
C7 0.05 -0.06 -0.02
O8 0.10 -0.04 0.01
C9 -0.04 0.04 0.06
C10 -0.07 -0.10 0.16
C11 0.10 0.03 -0.02
C12 -0.12 -0.17 -0.05
C13 0.01 -0.10 0.10
N14 0.00 0.05 0.05
C15 -0.10 -0.03 0.02
C16 0.00 0.07 0.10
H17 -0.04 -0.03 0.05
H18 0.08 -0.03 -0.13
H19 -0.01 -0.03 0.08
H20 -0.04 -0.10 -0.06
H21 0.02 -0.03 -0.04
H22 0.12 0.03 0.05
H23 0.05 -0.08 -0.07
H24 -0.08 0.07 -0.01
H25 0.05 0.01 0.01

Forces:
C1 1.98 -5.28 3.08
C2 -4.26 10.78 -6.88
C3 2.88 -2.20 1.95
O4 0.85 -0.29 -2.05
C5 -3.66 4.09 -0.81
C6 5.85 -6.78 1.13
C7 -3.01 5.68 1.88
O8 -1.85 -2.44 -2.86
C9 1.81 -2.85 1.10
C10 2.26 2.75 -1.18
C11 -4.53 -5.99 -5.01
C12 4.47 7.02 8.49
C13 -4.15 7.96 0.27
N14 3.82 -8.80 -1.21
C15 -2.92 0.13 -3.44
C16 -0.49 -5.13 -5.25
H17 1.23 -2.99 1.83
H18 -3.47 0.49 1.87
H19 0.21 -0.43 0.02
H20 2.37 0.08 0.98
H21 -0.04 0.91 0.41
H22 -1.66 -0.31 -0.40
H23 1.08 3.36 3.93
H24 0.58 -0.96 0.47
H25 0.68 1.19 1.69

Work:
C1 -0.36
C2 1.29
C3 -0.09
O4 0.08
C5 0.12
C6 0.48
C7 0.26
O8 0.06
C9 0.06
C10 0.31
C11 0.27
C12 1.08
C13 0.41
N14 0.25
C15 -0.11
C16 0.44
H17 -0.07
H18 0.27
H19 -0.01
H20 0.08
H21 0.02
H22 0.11
H23 0.24
H24 0.06
H25 -0.03

Sum of the work: 5.23 eV. Energy above the relaxed shape: 5.36 eV

**CC(=O)O[C@H](O)C(=O)CC#N**

Positions:
C1 -2.51 1.12 0.55
C2 -0.93 0.92 -0.15
O3 -0.71 1.07 -1.26
O4 -0.38 0.46 0.90
C5 1.14 0.52 0.62
O6 1.64 1.78 0.57
C7 1.35 -0.27 -0.67
O8 2.16 0.19 -1.53
C9 0.68 -1.57 -0.81
C10 0.46 -2.36 0.45
N11 0.49 -2.91 1.33
H12 -3.03 1.34 -0.31
H13 -2.75 0.20 1.00
H14 -2.35 1.96 1.15
H15 1.73 -0.13 1.53
H16 1.89 1.94 -0.38
H17 -0.30 -1.47 -1.21
H18 1.22 -2.35 -1.60

Displacements:
C1 -0.06 -0.03 0.07
C2 0.14 0.01 -0.10
O3 0.01 0.04 -0.06
O4 -0.15 -0.05 -0.03
C5 -0.02 0.05 0.03
O6 -0.05 0.06 0.10
C7 -0.07 0.08 0.01
O8 -0.04 0.13 -0.02
C9 -0.06 0.13 0.04
C10 -0.08 0.06 0.04
N11 0.09 0.06 -0.09
H12 0.09 -0.05 0.03
H13 0.04 -0.07 -0.01
H14 0.06 -0.02 -0.03
H15 0.14 -0.08 0.09
H16 -0.04 0.09 0.07
H17 -0.07 0.05 0.11
H18 -0.12 -0.05 -0.07

Forces:
C1 3.73 -0.64 -2.48
C2 -9.41 0.32 5.62
O3 2.73 0.70 -4.98
O4 6.09 -0.41 1.08
C5 1.20 -2.58 2.33
O6 -0.14 0.08 -1.16
C7 3.65 1.99 -2.39
O8 -2.69 -1.49 2.77
C9 0.41 -4.05 -1.31
C10 0.73 10.47 -16.26
N11 0.12 -9.83 15.80
H12 -1.85 0.47 -1.40
H13 -0.35 -0.48 0.62
H14 -0.24 1.09 1.35
H15 -2.06 1.70 -2.21
H16 -0.28 -0.20 1.08
H17 -0.61 0.50 -0.56
H18 -1.02 2.38 2.10

Work:
C1 0.19
C2 0.94
O3 -0.18
O4 0.46
C5 0.04
O6 0.05
C7 0.06
O8 0.07
C9 0.30
C10 0.04
N11 1.00
H12 0.12
H13 -0.01
H14 0.04
H15 0.31
H16 -0.03
H17 0.00
H18 0.07

Sum of the work: 3.47 eV. Energy above the relaxed shape: 3.64 eV

**C=CC/C=C\OC[Si](C)(C)C**

Positions:
C1 3.74 1.84 -2.97
C2 2.91 1.17 -2.21
C3 2.39 1.63 -0.88
C4 2.74 0.63 0.20
C5 1.90 -0.14 0.85
O6 0.48 -0.03 0.62
C7 -0.27 -1.09 1.19
Si8 -2.09 -0.79 0.79
C9 -2.56 0.81 1.55
C10 -3.07 -2.23 1.54
C11 -2.28 -0.71 -1.10
H12 4.10 1.43 -3.89
H13 4.15 2.81 -2.64
H14 2.51 0.20 -2.55
H15 1.29 1.75 -0.89
H16 2.78 2.60 -0.63
H17 3.77 0.51 0.46
H18 2.17 -0.84 1.61
H19 -0.09 -1.12 2.28
H20 0.16 -2.07 0.83
H21 -1.98 1.62 1.21
H22 -2.49 0.76 2.63
H23 -3.59 1.05 1.32
H24 -2.93 -2.31 2.58
H25 -4.12 -2.10 1.32
H26 -2.73 -3.17 1.10
H27 -1.65 0.06 -1.45
H28 -1.95 -1.66 -1.52
H29 -3.29 -0.53 -1.34

Displacements:
C1 -0.01 -0.02 0.00
C2 0.03 0.00 0.01
C3 0.01 0.02 0.00
C4 0.00 0.00 0.01
C5 0.04 -0.01 0.01
O6 -0.04 0.02 0.00
C7 -0.02 0.02 -0.02
Si8 -0.02 0.02 -0.01
C9 0.03 0.00 -0.02
C10 -0.03 0.00 0.02
C11 -0.03 0.03 -0.05
H12 0.02 -0.05 0.04
H13 0.01 0.00 0.00
H14 0.00 -0.01 0.03
H15 0.00 0.03 0.02
H16 -0.01 0.00 0.02
H17 -0.01 0.00 0.01
H18 0.01 0.00 0.01
H19 -0.01 0.00 -0.01
H20 0.07 0.00 0.01
H21 -0.03 0.00 -0.01
H22 0.01 -0.01 -0.03
H23 0.03 0.00 0.00
H24 -0.02 -0.01 -0.02
H25 -0.01 0.00 0.00
H26 0.01 0.01 0.02
H27 -0.03 0.01 0.01
H28 0.00 0.02 -0.01
H29 -0.01 0.01 0.00

Forces:
C1 1.22 1.21 -0.14
C2 -1.33 -1.02 0.37
C3 -0.73 -0.37 0.42
C4 0.25 0.57 -0.49
C5 -2.75 0.17 -0.16
O6 2.14 0.18 0.06
C7 0.67 -1.09 0.02
Si8 0.09 -0.92 -0.41
C9 -0.84 -0.44 0.38
C10 0.40 0.50 -1.64
C11 0.73 -1.08 1.59
H12 0.01 0.06 -0.22
H13 -0.30 -0.67 -0.32
H14 0.31 0.49 0.21
H15 0.54 -0.23 -0.15
H16 0.32 0.31 0.01
H17 0.41 0.02 -0.04
H18 0.05 -0.27 0.23
H19 -0.19 0.07 0.03
H20 -0.66 0.68 0.14
H21 0.91 0.93 -0.41
H22 0.10 0.00 0.41
H23 -0.43 0.00 -0.08
H24 0.12 0.00 1.35
H25 -0.24 -0.09 0.02
H26 -0.11 0.00 -0.04
H27 0.50 0.75 -0.48
H28 -0.08 0.01 -0.16
H29 -1.12 0.23 -0.48

Work:
C1 0.02
C2 0.02
C3 0.01
C4 0.00
C5 0.06
O6 0.04
C7 0.02
Si8 0.01
C9 0.02
C10 0.02
C11 0.07
H12 0.01
H13 0.00
H14 0.00
H15 0.00
H16 0.00
H17 0.00
H18 0.00
H19 0.00
H20 0.02
H21 0.01
H22 0.01
H23 0.01
H24 0.01
H25 0.00
H26 0.00
H27 0.01
H28 0.00
H29 -0.01

Sum of the work: 0.35 eV. Energy above the relaxed shape: 0.33 eV

**C[S@](=O)C[C@H](F)c1cccs1**

Positions:
C1 1.15 0.24 -3.01
S2 1.04 0.32 -1.21
O3 2.48 0.25 -0.77
C4 -0.02 -1.10 -0.98
C5 0.15 -1.34 0.46
F6 -0.77 -2.52 0.53
C7 -0.57 -0.33 1.25
C8 0.06 0.49 2.07
C9 -0.87 1.63 2.67
C10 -2.15 1.43 2.24
S11 -2.19 0.16 1.09
H12 0.28 0.30 -3.48
H13 1.79 1.13 -3.30
H14 1.78 -0.68 -3.36
H15 -0.92 -0.89 -1.44
H16 0.68 -1.81 -1.68
H17 1.08 -1.49 0.74
H18 1.14 0.44 2.34
H19 -0.53 2.35 3.39
H20 -3.06 1.99 2.31

Displacements:
C1 -0.08 -0.03 0.04
S2 -0.03 -0.11 0.06
O3 0.08 0.14 -0.08
C4 -0.09 -0.03 0.07
C5 0.15 0.05 0.03
F6 -0.05 0.06 -0.01
C7 0.07 -0.01 0.00
C8 0.07 -0.03 -0.05
C9 0.01 0.13 0.00
C10 0.00 0.06 0.04
S11 0.11 0.08 0.00
H12 0.03 -0.03 0.03
H13 -0.06 0.02 0.08
H14 0.06 -0.01 -0.08
H15 0.00 -0.01 0.02
H16 0.12 0.07 -0.09
H17 0.08 0.08 -0.07
H18 0.09 0.00 0.00
H19 0.05 0.11 0.01
H20 -0.04 0.03 -0.15

Forces:
C1 6.02 -0.55 0.97
S2 0.64 3.67 -1.50
O3 -1.10 -1.30 0.19
C4 7.13 -1.91 -2.07
C5 -8.85 -1.35 -1.76
F6 1.71 0.24 0.84
C7 0.06 0.49 0.12
C8 0.62 4.19 3.52
C9 1.17 -2.99 -1.16
C10 1.91 -0.33 -0.84
S11 -1.59 -0.99 -0.84
H12 -3.99 0.11 -1.90
H13 -0.83 -0.92 0.45
H14 -1.32 1.43 0.87
H15 -2.34 0.40 -0.50
H16 -2.28 0.63 1.92
H17 4.33 -1.26 1.55
H18 -1.19 0.01 -0.35
H19 0.09 0.13 0.05
H20 -0.20 0.33 0.45

Work:
C1 0.21
S2 0.26
O3 0.14
C4 0.36
C5 0.72
F6 0.04
C7 0.00
C8 0.13
C9 0.19
C10 0.03
S11 0.13
H12 0.09
H13 -0.03
H14 0.08
H15 0.01
H16 0.20
H17 -0.07
H18 0.05
H19 -0.01
H20 0.02

Sum of the work: 2.56 eV. Energy above the relaxed shape: 2.70 eV

**C#CC[C@](O)(C#N)C(F)(F)F**

Positions:
C1 2.13 -1.02 -1.64
C2 1.25 -1.10 -0.82
C3 0.18 -1.20 0.16
C4 -0.68 0.07 0.29
O5 -1.68 -0.26 1.22
C6 -1.28 0.44 -1.01
N7 -1.79 0.72 -2.01
C8 0.12 1.27 0.82
F9 -0.72 2.25 1.16
F10 0.81 0.93 1.90
F11 0.96 1.75 -0.08
H12 2.91 -0.95 -2.36
H13 0.52 -1.39 1.03
H14 -0.51 -2.00 -0.11
H15 -2.27 0.49 1.33

Displacements:
C1 0.00 0.00 0.00
C2 0.00 0.00 0.00
C3 0.00 0.00 0.00
C4 0.00 0.00 0.00
O5 0.00 0.00 0.00
C6 0.00 0.00 0.00
N7 0.00 0.00 0.00
C8 0.00 0.00 0.00
F9 0.00 0.00 0.00
F10 0.00 0.00 0.00
F11 0.00 0.00 0.00
H12 0.00 0.00 0.00
H13 -0.05 0.02 -0.12
H14 0.00 0.00 0.00
H15 0.00 0.00 0.00

Forces:
C1 -0.03 0.00 0.03
C2 0.05 0.01 -0.14
C3 -2.29 1.24 -5.59
C4 -0.08 0.05 -0.10
O5 0.02 0.00 -0.01
C6 -0.03 0.02 -0.05
N7 0.02 -0.01 0.05
C8 -0.01 0.01 0.00
F9 0.00 0.00 0.00
F10 0.00 -0.03 -0.01
F11 0.00 -0.01 0.01
H12 0.00 0.00 0.01
H13 2.37 -1.30 5.90
H14 -0.04 0.02 -0.09
H15 0.01 -0.01 0.01

Work:
C1 0.00
C2 0.00
C3 0.00
C4 0.00
O5 0.00
C6 0.00
N7 0.00
C8 0.00
F9 0.00
F10 0.00
F11 0.00
H12 0.00
H13 0.43
H14 0.00
H15 0.00

Sum of the work: 0.43 eV. Energy above the relaxed shape: 0.38 eV